Electron affinities of radicals (computed, gas phase, 298.15 K, ±1.8 kJ/mol)

{"radical": "[O]CCC(F)F", "anion": "[O-]CCC(F)F", "electron_affinity_kj_per_mol": 218.7}